Electron affinities of radicals, calculated (isolated molecules, 298.15 K, from a machine-learned potential, ±0.02 eV)

radical: anion | electron affinity (eV)
[O]CCN1C=CC=CC1: [O-]CCN1C=CC=CC1 | 2.167